Vibrations (computed, gas phase, harmonic)

C=C(C)/C=C/OCC(=C)CN, C9H15NO

Vibrational wavenumbers, cm⁻¹: 27, 48, 73, 100, 120, 175, 191, 226, 236, 249, 292, 312, 403, 420, 478, 485, 519, 574, 631, 713, 739, 846, 846, 872, 887, 889, 936, 954, 959, 997, 1006, 1046, 1050, 1052, 1067, 1079, 1182, 1231, 1269, 1279, 1305, 1322, 1354, 1369, 1412, 1416, 1437, 1449, 1455, 1492, 1507, 1508, 1512, 1657, 1658, 1696, 1715, 2998, 3006, 3033, 3055, 3062, 3094, 3132, 3146, 3154, 3192, 3210, 3236, 3253, 3504, 3593
Zero-point energy: 142.1 kcal/mol
Entropy at 298.15 K (vibrations below 60 cm^-1 counted as 60): 468.8 J/(mol K)
Rotational constants (GHz): 2.373, 0.417, 0.362

C=C(C)/C=C/OCC(=C)Oc1ccccc1, C14H16O2

Vibrational wavenumbers, cm⁻¹: 12, 26, 40, 46, 79, 90, 160, 175, 217, 226, 262, 282, 310, 355, 400, 419, 426, 479, 485, 505, 520, 565, 618, 623, 630, 704, 712, 738, 776, 836, 842, 844, 847, 876, 890, 902, 931, 956, 979, 983, 1000, 1003, 1014, 1022, 1042, 1047, 1067, 1068, 1090, 1172, 1179, 1209, 1244, 1276, 1303, 1315, 1317, 1344, 1356, 1368, 1415, 1419, 1428, 1448, 1488, 1491, 1500, 1507, 1529, 1642, 1645, 1658, 1697, 1716, 3033, 3040, 3094, 3102, 3132, 3146, 3181, 3185, 3186, 3194, 3203, 3209, 3214, 3215, 3237, 3280
Zero-point energy: 166.5 kcal/mol
Entropy at 298.15 K (vibrations below 60 cm^-1 counted as 60): 527.4 J/(mol K)
Rotational constants (GHz): 1.068, 0.234, 0.204

C=C(C)/C=C/OCC(=C)c1ccc(F)cc1, C14H15FO

Vibrational wavenumbers, cm⁻¹: 23, 30, 39, 96, 103, 113, 159, 190, 204, 223, 228, 288, 310, 339, 400, 423, 424, 456, 473, 502, 519, 535, 593, 637, 668, 699, 712, 734, 759, 831, 844, 846, 860, 878, 892, 936, 956, 964, 979, 984, 994, 1013, 1035, 1039, 1050, 1067, 1118, 1138, 1182, 1212, 1263, 1269, 1302, 1308, 1328, 1348, 1354, 1363, 1414, 1416, 1438, 1449, 1460, 1492, 1507, 1518, 1554, 1633, 1657, 1658, 1686, 1696, 3016, 3034, 3070, 3096, 3133, 3146, 3152, 3191, 3194, 3208, 3211, 3217, 3221, 3236, 3242
Zero-point energy: 158.9 kcal/mol
Entropy at 298.15 K (vibrations below 60 cm^-1 counted as 60): 521.9 J/(mol K)
Rotational constants (GHz): 1.075, 0.198, 0.177

C=C(C)CO/C=C\C, C7H12O

Vibrational wavenumbers, cm⁻¹: 8, 54, 95, 111, 176, 190, 239, 366, 393, 415, 444, 555, 668, 730, 737, 836, 925, 932, 937, 967, 985, 1007, 1058, 1061, 1092, 1134, 1158, 1265, 1310, 1328, 1388, 1403, 1417, 1444, 1457, 1484, 1496, 1499, 1502, 1505, 1708, 1728, 3029, 3035, 3037, 3092, 3096, 3099, 3132, 3138, 3142, 3164, 3195, 3231
Zero-point energy: 109.5 kcal/mol
Entropy at 298.15 K (vibrations below 60 cm^-1 counted as 60): 408.1 J/(mol K)
Rotational constants (GHz): 4.126, 1.033, 0.990

C=C(C)CO/C=C/C(=O)O, C7H10O3

Vibrational wavenumbers, cm⁻¹: 44, 50, 97, 107, 163, 184, 208, 221, 349, 401, 428, 456, 529, 580, 600, 684, 723, 758, 837, 866, 933, 974, 989, 1005, 1010, 1013, 1067, 1090, 1135, 1262, 1270, 1281, 1328, 1346, 1405, 1413, 1422, 1459, 1486, 1503, 1513, 1680, 1714, 1792, 3013, 3037, 3080, 3104, 3137, 3148, 3210, 3238, 3242, 3779
Zero-point energy: 102.0 kcal/mol
Entropy at 298.15 K (vibrations below 60 cm^-1 counted as 60): 431.8 J/(mol K)
Rotational constants (GHz): 4.023, 0.474, 0.448

C=C(C)CO/C=C\C(=O)O, C7H10O3

Vibrational wavenumbers, cm⁻¹: 21, 47, 65, 104, 164, 184, 256, 336, 378, 385, 394, 425, 563, 601, 663, 714, 737, 783, 830, 838, 869, 938, 956, 967, 986, 1014, 1062, 1095, 1108, 1242, 1272, 1311, 1327, 1385, 1410, 1421, 1443, 1458, 1487, 1500, 1506, 1688, 1710, 1815, 3036, 3052, 3098, 3118, 3138, 3145, 3172, 3236, 3236, 3693
Zero-point energy: 102.0 kcal/mol
Entropy at 298.15 K (vibrations below 60 cm^-1 counted as 60): 429.3 J/(mol K)
Rotational constants (GHz): 2.823, 0.660, 0.633